# Calculated bonds broken and formed (gas phase, 298.15 K, bond dissociation enthalpies in kcal/mol, from a machine-learned potential, ±0.5 kcal/mol)

CNCC(C)C1CCCO1 + C -> CCNC + CCC1CCCO1: ΔH 4.6 kcal/mol
  broken: C-C in CNCC(C)C1CCCO1 81.8, C-H in C 104.7
  formed: C-C in CCNC 82.1, C-H in CCC1CCCO1 99.8

CNCC1CN1C(=O)O + OO -> O=C(O)N1CC1O + CNCO: ΔH -52.0 kcal/mol
  broken: C-C in CNCC1CN1C(=O)O 90.9, O-O in OO 50.1
  formed: C-O in O=C(O)N1CC1O 101.7, C-O in CNCO 91.3